**Calculated geometry and vibrations (isolated molecules, Å, at the energy minimum)**

Nc1ccc([C@H]2C(=O)OC[C@@H]2C(=O)O)cc1, C11H11NO4:

Harmonic vibrations (cm^-1): 26, 32, 53, 64, 121, 140, 183, 195, 254, 281, 291, 348, 373, 393, 415, 471, 513, 553, 597, 609, 626, 633, 651, 672, 712, 738, 758, 825, 829, 838, 870, 905, 932, 955, 973, 1005, 1035, 1077, 1088, 1095, 1117, 1147, 1166, 1169, 1205, 1222, 1226, 1261, 1302, 1309, 1311, 1335, 1359, 1376, 1396, 1439, 1474, 1530, 1563, 1634, 1658, 1677, 1817, 1857, 3041, 3053, 3086, 3148, 3171, 3172, 3188, 3190, 3568, 3670, 3764
Zero-point energy: 555 kJ/mol
Entropy at 298.15 K (vibrations below 60 cm^-1 counted as 60): 497.2 J/(mol K)
Rotational constants (GHz): 0.814, 0.367, 0.284

27
Nc1ccc([C@H]2C(=O)OC[C@@H]2C(=O)O)cc1
O 0.258 3.563 1.023
H -2.832 -2.620 -3.273
C -0.070 -0.640 0.003
O -0.412 1.942 2.419
O 3.307 0.363 0.907
H -3.925 -2.456 -2.034
H -0.360 4.062 1.573
H 3.207 2.405 0.793
H -1.601 -0.489 1.494
C 2.391 -0.622 0.698
C -2.388 -1.248 -0.345
H -0.582 -1.773 -3.158
H 2.670 1.703 2.338
H -3.395 -1.340 0.040
C -2.117 -1.614 -1.664
C 0.259 2.300 1.487
C 0.990 -0.057 0.890
H 0.729 -0.239 1.938
C 2.658 1.590 1.253
H 1.196 1.716 -0.330
C 0.197 -1.008 -1.315
C 1.227 1.440 0.724
O 2.713 -1.735 0.417
H 1.206 -0.944 -1.702
C -1.374 -0.770 0.474
N -3.142 -2.042 -2.510
C -0.810 -1.487 -2.139

C#C[C@H]1CNCCO1, C6H9NO:

Harmonic vibrations (cm^-1): 116, 142, 260, 264, 381, 416, 450, 510, 539, 586, 646, 677, 798, 842, 890, 931, 989, 1012, 1071, 1084, 1142, 1161, 1176, 1228, 1294, 1308, 1347, 1366, 1376, 1404, 1408, 1477, 1486, 1490, 1501, 2182, 2966, 2977, 3046, 3052, 3102, 3110, 3112, 3464, 3505
Zero-point energy: 379 kJ/mol
Entropy at 298.15 K (vibrations below 60 cm^-1 counted as 60): 350.8 J/(mol K)
Rotational constants (GHz): 4.631, 1.487, 1.202

17
C#C[C@H]1CNCCO1
H 1.606 -1.155 1.002
H -2.062 0.361 0.535
C -0.330 3.439 -0.019
N -1.009 -1.390 0.093
H -0.488 4.474 -0.196
C -1.190 0.048 -0.038
C -0.130 2.268 0.181
H 0.197 0.663 1.488
C 1.425 -0.983 -0.068
O 1.195 0.400 -0.291
H -0.995 -1.642 1.075
H 0.130 -1.693 -1.613
H 2.330 -1.230 -0.619
H -1.372 0.281 -1.088
C 0.241 -1.810 -0.533
H 0.410 -2.866 -0.324
C 0.041 0.837 0.414